## Tautomeric equilibria, computed (gas phase, 298.15 K, ±1.4 to 3 kJ/mol)

tautomer A                             tautomer B                             ΔH (A to B) (kJ/mol)  ΔG (A to B) (kJ/mol)
COCc1c[nH]cn1                          COCc1cnc[nH]1                          -1                    0
N#CC1(C(F)(F)F)CN(CN=O)C(S)(C(=O)O)C1  N#CC1(C(F)(F)F)CN(C=NO)C(S)(C(=O)O)C1  -86                   -86
C=C1N=C(C(=O)O)C=CN1                   Cc1nccc(C(=O)O)n1                      -94                   -96
C=C1N=CC=C(C(=O)O)N1                   Cc1nccc(C(=O)O)n1                      -101                  -102
C=C(O)N=C(C)S                          CC(=O)NC(C)=S                          -104                  -105
CC(=O)N=C(C)S                          CC(=O)NC(C)=S                          -35                   -34
CC(=S)N=C(C)O                          CC(=O)NC(C)=S                          -36                   -36
OCC1=C(O)OCC1c1ccccc1                  O=C1OCC(c2ccccc2)C1CO                  -99                   -98
N=C(O)c1nccc(-c2ccccc2)n1              NC(=O)c1nccc(-c2ccccc2)n1              -47                   -49
C=C(C)CC(Cl)=C(C)O                     C=C(C)CC(Cl)C(C)=O                     -29                   -31
C=C(C)CC(Cl)C(=C)O                     C=C(C)CC(Cl)C(C)=O                     -46                   -49
N#CC=C1C=CC=CN1                        N#CCc1ccccn1                           -46                   -47
C=C(O)CC(=O)OCCc1ccccc1                CC(=O)CC(=O)OCCc1ccccc1                -41                   -45
CC(O)=CC(=O)OCCc1ccccc1                CC(=O)CC(=O)OCCc1ccccc1                10                    6
C=C(O)C=C(O)OCCc1ccccc1                CC(=O)CC(=O)OCCc1ccccc1                -126                  -130
CC(O)=C1C=NC(CO)=N1                    CC(=O)c1c[nH]c(CO)n1                   -53                   -56
C=C(O)c1cnc(CO)[nH]1                   CC(=O)c1c[nH]c(CO)n1                   -56                   -59
CC(=O)c1cnc(CO)[nH]1                   CC(=O)c1c[nH]c(CO)n1                   6                     6
C=C(O)C1C=NC(CO)=N1                    CC(=O)c1c[nH]c(CO)n1                   -130                  -134
C=CC1CCCC(=C(O)O)C1                    C=CC1CCCC(C(=O)O)C1                    -107                  -104
COCCC=CC=CC(=O)O                       COCC=CC=CCC(=O)O                       12                    12
COCC=CC=CC=C(O)O                       COCC=CC=CCC(=O)O                       -82                   -82